Enthalpies of homolysis, computed (gas phase, 298.15 K, machine-learned potential, ±0.02 eV)

NCC(=O)Nc1cccc(Br)c1

bond,radicals formed,enthalpy of homolysis (eV)
C-H,NCC(=O)Nc1cc[c]c(Br)c1 + [H],4.974
C-H,NCC(=O)Nc1[c]c(Br)ccc1 + [H],4.966
C-H,NCC(=O)Nc1[c]ccc(Br)c1 + [H],4.941
C-H,NCC(=O)Nc1c[c]cc(Br)c1 + [H],4.883
C-N,[NH]C(=O)CN + Brc1c[c]ccc1,4.879
N-H,[NH]CC(=O)Nc1cccc(Br)c1 + [H],4.339
N-H,NCC(=O)[N]c1cccc(Br)c1 + [H],4.314
C-N,NC[C]=O + [NH]c1cccc(Br)c1,3.723
C-H,N[CH]C(=O)Nc1cccc(Br)c1 + [H],3.687
C-N,[NH2] + [CH2]C(=O)Nc1cccc(Br)c1,3.678
C-C,[CH2]N + O=[C]Nc1cccc(Br)c1,3.620
C-Br,NCC(=O)Nc1c[c]ccc1 + [Br],3.557

NCC(=O)Nc1cccc(C2CC2)c1

bond,radicals formed,enthalpy of homolysis (eV)
C-H,NCC(=O)Nc1[c]ccc(C2CC2)c1 + [H],4.944
C-H,NCC(=O)Nc1[c]c(C2CC2)ccc1 + [H],4.888
C-H,NCC(=O)Nc1cc[c]c(C2CC2)c1 + [H],4.881
C-C,NCC(=O)Nc1c[c]ccc1 + [CH]1CC1,4.871
C-H,NCC(=O)Nc1c[c]cc(C2CC2)c1 + [H],4.869
C-N,[NH]C(=O)CN + [c]1cccc(C2CC2)c1,4.862
C-H,NCC(=O)Nc1cccc(C2[CH]C2)c1 + [H],4.716
N-H,[NH]CC(=O)Nc1cccc(C2CC2)c1 + [H],4.367
N-H,NCC(=O)[N]c1cccc(C2CC2)c1 + [H],4.237
C-H,NCC(=O)Nc1cccc([C]2CC2)c1 + [H],4.234
C-N,NC[C]=O + [NH]c1cccc(C2CC2)c1,3.684
C-N,[NH2] + [CH2]C(=O)Nc1cccc(C2CC2)c1,3.654
C-H,N[CH]C(=O)Nc1cccc(C2CC2)c1 + [H],3.595
C-C,[CH2]N + O=[C]Nc1cccc(C2CC2)c1,3.564

NCC(=O)Nc1cccc(CO)c1

bond,radicals formed,enthalpy of homolysis (eV)
C-H,NCC(=O)Nc1[c]c(CO)ccc1 + [H],4.925
C-H,NCC(=O)Nc1[c]ccc(CO)c1 + [H],4.923
C-H,NCC(=O)Nc1cc[c]c(CO)c1 + [H],4.915
C-N,[NH]C(=O)CN + OCc1c[c]ccc1,4.879
C-H,NCC(=O)Nc1c[c]cc(CO)c1 + [H],4.879
O-H,NCC(=O)Nc1cccc(C[O])c1 + [H],4.546
N-H,[NH]CC(=O)Nc1cccc(CO)c1 + [H],4.334
C-C,NCC(=O)Nc1c[c]ccc1 + [CH2]O,4.303
N-H,NCC(=O)[N]c1cccc(CO)c1 + [H],4.274
C-N,NC[C]=O + [NH]c1cccc(CO)c1,3.700
C-N,[NH2] + [CH2]C(=O)Nc1cccc(CO)c1,3.666
C-H,N[CH]C(=O)Nc1cccc(CO)c1 + [H],3.662
C-H,NCC(=O)Nc1cccc([CH]O)c1 + [H],3.614
C-C,[CH2]N + O=[C]Nc1cccc(CO)c1,3.596
C-O,[CH2]c1cccc(NC(=O)CN)c1 + [OH],3.540

NCC(=O)Nc1cccc(Cc2ccccc2)c1

bond,radicals formed,enthalpy of homolysis (eV)
C-H,NCC(=O)Nc1[c]c(Cc2ccccc2)ccc1 + [H],4.925
C-H,NCC(=O)Nc1[c]ccc(Cc2ccccc2)c1 + [H],4.925
C-H,NCC(=O)Nc1cc[c]c(Cc2ccccc2)c1 + [H],4.911
C-H,NCC(=O)Nc1cccc(Cc2cc[c]cc2)c1 + [H],4.892
C-H,NCC(=O)Nc1cccc(Cc2[c]cccc2)c1 + [H],4.883
C-N,[NH]C(=O)CN + [c]1cccc(Cc2ccccc2)c1,4.877
C-H,NCC(=O)Nc1c[c]cc(Cc2ccccc2)c1 + [H],4.874
C-H,NCC(=O)Nc1cccc(Cc2c[c]ccc2)c1 + [H],4.874
N-H,[NH]CC(=O)Nc1cccc(Cc2ccccc2)c1 + [H],4.333
N-H,NCC(=O)[N]c1cccc(Cc2ccccc2)c1 + [H],4.251
C-C,[CH2]c1cccc(NC(=O)CN)c1 + [c]1ccccc1,3.937
C-C,NCC(=O)Nc1c[c]ccc1 + [CH2]c1ccccc1,3.934
C-N,NC[C]=O + [NH]c1cccc(Cc2ccccc2)c1,3.689
C-N,[NH2] + [CH2]C(=O)Nc1cccc(Cc2ccccc2)c1,3.663
C-H,NCC(=O)Nc1cccc([CH]c2ccccc2)c1 + [H],3.610
C-H,N[CH]C(=O)Nc1cccc(Cc2ccccc2)c1 + [H],3.596
C-C,[CH2]N + O=[C]Nc1cccc(Cc2ccccc2)c1,3.589